Geometry and vibrations (calculated, isolated molecules, Å, at the energy minimum)

**NC(=O)c1cc(C(=O)O)nc(C(F)(F)F)n1, C7H4F3N3O3**

20
NC(=O)c1cc(C(=O)O)nc(C(F)(F)F)n1 C7H4F3N3O3
N 0.44 0.90 3.24
C -0.63 0.94 2.42
O -1.73 1.34 2.73
C -0.37 0.43 1.03
C -1.40 0.43 0.09
C -1.07 -0.06 -1.16
C -2.10 -0.11 -2.26
O -3.23 0.25 -2.10
O -1.64 -0.60 -3.42
N 0.15 -0.50 -1.47
C 1.05 -0.44 -0.50
C 2.45 -0.96 -0.80
F 2.63 -2.14 -0.21
F 2.64 -1.12 -2.10
F 3.37 -0.12 -0.34
N 0.86 -0.01 0.74
H 1.32 0.56 2.89
H 0.35 1.23 4.18
H -2.38 0.78 0.34
H -0.70 -0.82 -3.29

Frequencies (harmonic, cm-1): 3, 55, 67, 91, 117, 131, 159, 191, 260, 301, 321, 331, 336, 340, 444, 487, 509, 515, 547, 598, 616, 638, 652, 689, 699, 741, 782, 811, 828, 888, 898, 967, 1017, 1102, 1111, 1177, 1208, 1219, 1242, 1263, 1314, 1383, 1452, 1462, 1465, 1599, 1611, 1647, 1780, 1844, 3243, 3598, 3666, 3741
Zero-point energy: 77.4 kcal/mol
Entropy at 298.15 K (vibrations below 60 cm^-1 counted as 60): 494.6 J/(mol K)
Rotational constants (GHz): 0.532, 0.483, 0.265

**NC(=O)c1cc(C=O)nc(S)n1, C6H5N3O2S**

17
NC(=O)c1cc(C=O)nc(S)n1 C6H5N3O2S
N 0.98 2.88 -0.94
C 0.40 2.30 0.14
O 0.08 2.89 1.16
C 0.16 0.82 -0.00
C -0.43 0.12 1.03
C -0.60 -1.24 0.82
C -1.23 -2.12 1.85
O -1.63 -1.71 2.91
N -0.23 -1.85 -0.31
C 0.33 -1.08 -1.24
S 0.84 -1.80 -2.74
N 0.54 0.23 -1.14
H 1.21 2.31 -1.73
H 1.17 3.86 -0.91
H -0.73 0.61 1.95
H -1.29 -3.18 1.56
H 0.44 -3.03 -2.40

Frequencies (harmonic, cm-1): 55, 86, 128, 138, 168, 178, 231, 294, 313, 324, 367, 402, 487, 496, 526, 577, 626, 645, 702, 766, 811, 884, 922, 931, 963, 1003, 1020, 1101, 1127, 1213, 1289, 1330, 1376, 1423, 1444, 1591, 1603, 1629, 1770, 1778, 2722, 2990, 3242, 3599, 3745
Zero-point energy: 70.1 kcal/mol
Entropy at 298.15 K (vibrations below 60 cm^-1 counted as 60): 438.8 J/(mol K)
Rotational constants (GHz): 0.819, 0.763, 0.395

**NC(=O)c1nc(O)cc(C(=O)O)n1, C6H5N3O4**

18
NC(=O)c1nc(O)cc(C(=O)O)n1 C6H5N3O4
N 1.27 -1.02 -2.76
C 1.52 -0.12 -1.78
O 2.47 0.63 -1.75
C 0.47 -0.12 -0.68
N -0.55 -0.97 -0.79
C -1.45 -0.96 0.18
O -2.49 -1.79 0.10
C -1.35 -0.11 1.29
C -0.25 0.72 1.29
C -0.02 1.69 2.42
O -0.76 1.78 3.35
O 1.08 2.43 2.27
N 0.67 0.73 0.32
H 1.91 -1.07 -3.53
H 0.45 -1.59 -2.72
H -2.39 -2.29 -0.72
H -2.08 -0.09 2.08
H 1.50 2.15 1.43

Frequencies (harmonic, cm-1): 43, 76, 124, 134, 169, 222, 229, 270, 342, 351, 427, 464, 484, 528, 577, 582, 593, 647, 664, 704, 748, 756, 810, 833, 915, 916, 998, 1015, 1099, 1126, 1199, 1237, 1287, 1333, 1397, 1452, 1463, 1486, 1605, 1626, 1659, 1790, 1840, 3245, 3605, 3611, 3754, 3786
Zero-point energy: 77.5 kcal/mol
Entropy at 298.15 K (vibrations below 60 cm^-1 counted as 60): 437.6 J/(mol K)
Rotational constants (GHz): 1.113, 0.641, 0.407